# Conformers of C[Si](C)(C)c1ncsc1S(N)(=O)=O, calculated (isolated molecules, atoms numbered as in the SMILES, hydrogens last, ±0.1 kcal/mol)

{"conformer": "1", "shape": "C1-Si2-C5-N6 -132°; S8-C9-S10-N11 96°; C9-S10-N11-H24 64°", "delta_e_kcal_per_mol": 0.00}
{"conformer": "2", "shape": "C1-Si2-C5-N6 -134°; S8-C9-S10-N11 95°; C9-S10-N11-H24 -125°", "delta_e_kcal_per_mol": 0.63}
{"conformer": "3", "shape": "C1-Si2-C5-N6 103°; S8-C9-S10-N11 -28°; C9-S10-N11-H24 130°", "delta_e_kcal_per_mol": 1.48}